# Isomers, calculated (isolated molecules, 298.15 K)

## C14H18N2O2 (±0.012 eV)

isomer: ΔH relative to the lowest isomer listed (eV)
- O=C(Oc1ccccc1)[C@@H]1N[C@H]2CCCC[C@H]2N1: 0.000
- O=C(Oc1ccccc1)C1N[C@@H]2CCCC[C@H]2N1: 0.011
- O=C(Oc1ccccc1)[C@H]1N[C@H]2CCCC[C@H]2N1: 0.097

## C13H22OS (±0.011 eV)

- C1CC[C@@]23CCCC[C@@H]2CCS[C@@H]3OC1: 0.000
- C1CC[C@@]23CCCC[C@@H]2CCS[C@H]3OC1: 0.130
- C1CC[C@@]23CCCC[C@H]2CCS[C@H]3OC1: 0.132
- C1CC[C@@]23CCCC[C@H]2CCS[C@@H]3OC1: 0.297

## C17H20O2 (±0.013 eV)

- O=C[C@@H](O)C[C@H]1CCC[C@H](C#Cc2ccccc2)C1: 0.000
- O=C[C@@H](O)C[C@H]1CCC[C@@H](C#Cc2ccccc2)C1: 0.003
- O=C[C@@H](O)C[C@@H]1CCC[C@H](C#Cc2ccccc2)C1: 0.050
- O=C[C@@H](O)C[C@@H]1CCC[C@@H](C#Cc2ccccc2)C1: 0.088

## C11H16N2 (±0.02 eV)

- CC(C)(C)c1cnc(C2CC2)cn1: 0.000
- NCc1cccc(C2CC2)c1CN: 0.253

## C4H9FO2 (±0.014 eV)

- COC(C)(F)OC: 0.000
- OC[C@@H](O)CCF: 0.007
- COC[C@@H](F)CO: 0.520
- COOCCCF: 2.849

## C7H15BrSi (±0.008 eV)

- C[Si](C)(C)[C@@H]1CC[C@H]1Br: 0.000
- C[Si](C)(C)[C@@H]1CC[C@@H]1Br: 0.008

## C8H12OS (±0.02 eV)

- C=C[C@@H]1CCC(=O)[C@H](S)C1: 0.000
- C=C[C@@H]1C[C@H](S)CCC1=O: 0.020
- CSc1ccc(C(C)C)o1: 0.054
- C=C[C@@H]1CC[C@H](SC)C1=O: 0.168
- CCc1ccc(COC)s1: 0.222
- C=C/C=C(\CC)C(=O)SC: 0.260
- C=C/C=C(\S)C(=O)C(C)C: 0.355
- O=C1[C@H](C2CC2)CC[C@@H]1S: 0.397

## C7H10F3NO (±0.01 eV)

- C/N=C(\CC1CC1)OC(F)(F)F: 0.000
- C/N=C(/CC1CC1)OC(F)(F)F: 0.017